**Computed tautomers (isolated molecules, 298.15 K, ±0.6 kcal/mol)**

| tautomer A | tautomer B | ΔH (A to B) (kcal/mol) | ΔG (A to B) (kcal/mol) |
| --- | --- | --- | --- |
| C=C(O)C(N)(C#N)Cc1ccco1 | CC(=O)C(N)(C#N)Cc1ccco1 | -11.9 | -12.4 |